# Geometry and vibrations of O=C(O)C/C=C/C=C\C=C/[C@@H]1CO1, C10H12O3, computed (gas phase, Å, at the energy minimum)

25
C10H12O3
O 3.751 -1.282 1.783
C 2.933 -0.710 1.117
O 2.368 0.427 1.549
C 2.441 -1.228 -0.228
C 1.060 -1.791 -0.090
C -0.020 -1.234 -0.652
C -1.377 -1.707 -0.436
C -2.493 -1.000 -0.699
C -2.544 0.371 -1.217
C -1.847 1.429 -0.773
C -0.933 1.406 0.382
C -0.351 2.636 0.917
O 0.445 1.776 0.089
H 1.724 0.788 0.911
H 2.438 -0.415 -0.956
H 3.149 -1.990 -0.544
H 0.948 -2.659 0.553
H 0.108 -0.356 -1.273
H -1.487 -2.707 -0.033
H -3.449 -1.489 -0.559
H -3.244 0.544 -2.027
H -1.962 2.382 -1.273
H -1.007 0.555 1.046
H -0.046 2.670 1.955
H -0.605 3.583 0.458

Harmonic vibrations (cm^-1): 49, 80, 88, 102, 117, 162, 176, 209, 260, 264, 327, 354, 399, 418, 478, 511, 592, 622, 710, 744, 772, 796, 815, 822, 851, 869, 916, 936, 948, 965, 986, 997, 1027, 1080, 1104, 1117, 1137, 1166, 1171, 1189, 1242, 1264, 1282, 1288, 1294, 1329, 1336, 1362, 1377, 1438, 1478, 1482, 1527, 1640, 1682, 1703, 1830, 3057, 3120, 3124, 3146, 3151, 3154, 3166, 3171, 3174, 3180, 3219, 3545
Zero-point energy: 127.4 kcal/mol
Entropy at 298.15 K (vibrations below 60 cm^-1 counted as 60): 466.5 J/(mol K)
Rotational constants (GHz): 1.215, 0.536, 0.398